Bond lengths and angles, calculated (gas phase, atoms numbered as in the SMILES, hydrogens last):

**C#CCOc1cccc(Cl)c1**

| bond | length (Å) |
| --- | --- |
| C1#C2 | 1.204 |
| C2-C3 | 1.465 |
| C3-O4 | 1.417 |
| O4-C5 | 1.363 |
| C5:C6 | 1.395 |
| C6:C7 | 1.384 |
| C7:C8 | 1.394 |
| C8:C9 | 1.383 |
| C9-Cl10 | 1.733 |
| C9:C11 | 1.392 |
| C11:C5 | 1.391 |
| C1-H12 | 1.062 |
| C3-H13 | 1.087 |
| C3-H14 | 1.092 |
| C6-H15 | 1.080 |
| C7-H16 | 1.081 |
| C8-H17 | 1.079 |
| C11-H18 | 1.078 |

| angle | value (degrees) |
| --- | --- |
| C1-C2-C3 | 179.8 |
| C2-C3-O4 | 113.2 |
| C3-O4-C5 | 117.7 |
| O4-C5-C6 | 115.4 |
| O4-C5-C11 | 124.2 |
| C6-C5-C11 | 120.5 |
| C5-C6-C7 | 119.7 |
| C6-C7-C8 | 121.0 |
| C7-C8-C9 | 118.2 |
| C8-C9-Cl10 | 119.4 |
| C8-C9-C11 | 122.4 |
| Cl10-C9-C11 | 118.3 |
| C9-C11-C5 | 118.3 |

**FC[C@@H]1C=N1**

| bond | length (Å) |
| --- | --- |
| F1-C2 | 1.392 |
| C2-C3 | 1.494 |
| C3-C4 | 1.447 |
| C4=N5 | 1.254 |
| N5-C3 | 1.548 |
| C2-H6 | 1.089 |
| C2-H7 | 1.089 |
| C3-H8 | 1.082 |
| C4-H9 | 1.077 |

| angle | value (degrees) |
| --- | --- |
| F1-C2-C3 | 110.0 |
| C2-C3-C4 | 121.2 |
| C2-C3-N5 | 116.7 |
| C4-C3-N5 | 49.4 |
| C3-C4-N5 | 69.5 |
| C4-N5-C3 | 61.1 |